Geometry of O=C[C@@H]1CCC[C@H](C(=O)O)N1, C7H11NO3 (calculated, isolated molecules, Å, at the energy minimum):

22
O=C[C@@H]1CCC[C@H](C(=O)O)N1
O -3.065 0.289 -1.650
C -2.817 0.199 -0.474
C -1.458 -0.137 0.078
C -1.080 0.766 1.248
C 0.303 0.378 1.765
C 1.334 0.349 0.640
C 0.828 -0.531 -0.499
C 1.764 -0.598 -1.681
O 1.419 -0.592 -2.831
O 3.052 -0.721 -1.304
N -0.452 -0.033 -0.946
H -3.606 0.338 0.288
H -1.560 -1.167 0.476
H -1.822 0.685 2.044
H -1.070 1.799 0.894
H 0.244 -0.616 2.218
H 0.622 1.065 2.548
H 2.289 -0.025 1.005
H 1.490 1.356 0.249
H 0.768 -1.569 -0.121
H 3.563 -0.802 -2.119
H -0.745 -0.436 -1.827

Rotational constants (GHz): 1.699, 0.799, 0.563